## Conformers of CCO/N=C\c1ccoc1/C=N/O, calculated (isolated molecules, atoms numbered as in the SMILES, hydrogens last, ±0.1 kcal/mol)

conformer: shape | ΔE (kcal/mol)
1: C1-C2-O3-N4 180°; C2-O3-N4-C5 180°; N4-C5-C6-C7 0°; O9-C10-C11-N12 180°; C11-N12-O13-H23 -180° | 0.00
2: C1-C2-O3-N4 -74°; C2-O3-N4-C5 178°; N4-C5-C6-C7 -2°; O9-C10-C11-N12 179°; C11-N12-O13-H23 179° | 0.03
3: C1-C2-O3-N4 180°; C2-O3-N4-C5 180°; N4-C5-C6-C7 1°; O9-C10-C11-N12 1°; C11-N12-O13-H23 -180° | 0.98
4: C1-C2-O3-N4 74°; C2-O3-N4-C5 -177°; N4-C5-C6-C7 0°; O9-C10-C11-N12 0°; C11-N12-O13-H23 -180° | 1.02